Calculated conformers (gas phase, atoms numbered as in the SMILES, hydrogens last, from a machine-learned potential, ±0.4 kJ/mol)

CS(=O)(=O)C=C=CCC#N

{"conformer": "1", "shape": "C1-S2-C5-C6 -105°; C6-C7-C8-C9 -6°", "relative_energy_kj_per_mol": 0.00}
{"conformer": "2", "shape": "C1-S2-C5-C6 107°; C6-C7-C8-C9 123°", "relative_energy_kj_per_mol": 6.22}
{"conformer": "3", "shape": "C1-S2-C5-C6 -114°; C6-C7-C8-C9 123°", "relative_energy_kj_per_mol": 8.51}
{"conformer": "4", "shape": "C1-S2-C5-C6 -106°; C6-C7-C8-C9 130°", "relative_energy_kj_per_mol": 9.67}

17
CS(=O)(=O)C=C=CCC#N conformer 1, 0.00 kJ/mol
C 0.0307 -1.1307 -2.2043
S 0.1050 -1.9310 -0.6340
O -0.4687 -3.2364 -0.7624
O 1.4212 -1.7580 -0.1016
C -1.0188 -0.9587 0.3309
C -0.5338 -0.1193 1.2014
C 0.0443 0.7362 1.9982
C 0.4487 2.1220 1.5544
C 0.2378 2.3186 0.1215
N 0.0644 2.4263 -1.0160
H 0.3556 -0.0996 -2.0933
H 0.7040 -1.6874 -2.8528
H -0.9872 -1.1868 -2.5801
H -2.0725 -1.1123 0.1439
H 0.2732 0.4587 3.0185
H 1.5057 2.2778 1.7721
H -0.1095 2.8807 2.1036

17
CS(=O)(=O)C=C=CCC#N conformer 2, 6.22 kJ/mol
C -1.3729 -0.6229 -2.7870
S -0.4850 -1.3738 -1.4597
O 0.2961 -2.4455 -1.9987
O -1.3985 -1.5994 -0.3826
C 0.6550 -0.1135 -0.9690
C 0.4491 0.5271 0.1489
C 0.1928 1.0992 1.2922
C 0.6300 0.5029 2.6068
C 1.4685 1.4344 3.3650
N 2.1241 2.1838 3.9515
H -2.0558 -1.3842 -3.1576
H -1.9216 0.2327 -2.4050
H -0.6715 -0.3347 -3.5650
H 1.5197 0.0231 -1.6037
H -0.3635 2.0277 1.3143
H -0.2468 0.2635 3.2089
H 1.1804 -0.4205 2.4409

17
CS(=O)(=O)C=C=CCC#N conformer 3, 8.51 kJ/mol
C -2.5103 -1.1209 -1.0499
S -2.1883 0.2623 -0.0020
O -3.2083 1.2380 -0.2381
O -1.9291 -0.2268 1.3164
C -0.6851 0.9199 -0.6625
C 0.3995 0.8831 0.0615
C 1.4443 0.8211 0.8390
C 2.4115 -0.3351 0.8112
C 3.7814 0.1161 0.5546
N 4.8579 0.4874 0.3584
H -2.5914 -0.7786 -2.0779
H -3.4607 -1.5297 -0.7134
H -1.7153 -1.8509 -0.9317
H -0.7562 1.3964 -1.6308
H 1.6262 1.6199 1.5468
H 2.3976 -0.8492 1.7728
H 2.1263 -1.0532 0.0455

17
CS(=O)(=O)C=C=CCC#N conformer 4, 9.67 kJ/mol
C 0.4369 3.0090 -0.5194
S -0.8010 1.8057 -0.1547
O -1.0221 1.0218 -1.3292
O -1.8843 2.4702 0.5044
C -0.0268 0.7807 1.0635
C 0.3857 -0.4107 0.7274
C 0.7509 -1.5997 0.3355
C -0.1915 -2.7781 0.3413
C -0.1705 -3.4786 -0.9445
N -0.1252 -4.0385 -1.9541
H 0.7026 3.5344 0.3936
H 1.2947 2.5104 -0.9605
H -0.0175 3.6951 -1.2312
H 0.0080 1.1798 2.0679
H 1.7654 -1.7621 -0.0062
H -1.2070 -2.4499 0.5520
H 0.1015 -3.4896 1.1143

CS(=O)(=O)C=C=CCCl

{"conformer": "1", "shape": "C1-S2-C5-C6 105°; C6-C7-C8-Cl9 121°", "relative_energy_kj_per_mol": 0.00}
{"conformer": "2", "shape": "C1-S2-C5-C6 113°; C6-C7-C8-Cl9 -118°", "relative_energy_kj_per_mol": 1.68}
{"conformer": "3", "shape": "C1-S2-C5-C6 0°; C6-C7-C8-Cl9 -109°", "relative_energy_kj_per_mol": 2.10}
{"conformer": "4", "shape": "C1-S2-C5-C6 -57°; C6-C7-C8-Cl9 121°", "relative_energy_kj_per_mol": 5.98}

16
CS(=O)(=O)C=C=CCCl conformer 1, 0.00 kJ/mol
C 2.4104 -0.6738 -1.4099
S 0.8691 -1.3278 -0.8505
O 1.0577 -2.7171 -0.5614
O -0.1509 -0.8974 -1.7565
C 0.6230 -0.5138 0.6997
C -0.2497 0.4531 0.7807
C -1.1621 1.3861 0.7913
C -2.6092 1.0786 0.9926
Cl -3.2337 1.9305 2.4373
H 2.6254 -1.1787 -2.3492
H 2.3048 0.3959 -1.5640
H 3.1791 -0.8990 -0.6761
H 1.1864 -0.9033 1.5367
H -0.8782 2.4201 0.6397
H -2.7742 0.0171 1.1391
H -3.1979 1.4295 0.1505

16
CS(=O)(=O)C=C=CCCl conformer 2, 1.68 kJ/mol
C 2.3382 -0.4453 1.2173
S 1.0447 0.7311 1.4622
O 1.6375 1.9333 1.9652
O -0.0190 0.0855 2.1669
C 0.5041 1.0741 -0.1849
C -0.6881 0.7024 -0.5635
C -1.8888 0.3094 -0.8900
C -2.1543 -1.0175 -1.5194
Cl -2.8772 -0.8052 -3.1430
H 1.9190 -1.3514 0.7906
H 3.0963 -0.0113 0.5713
H 2.7518 -0.6402 2.2043
H 1.1828 1.6517 -0.7980
H -2.7324 0.9609 -0.6997
H -2.8723 -1.5867 -0.9368
H -1.2422 -1.5909 -1.6425

16
CS(=O)(=O)C=C=CCCl conformer 3, 2.10 kJ/mol
C -1.1439 -0.8482 -1.3418
S -2.1467 0.0528 -0.2071
O -2.5660 1.2705 -0.8325
O -3.1243 -0.8351 0.3453
C -1.0410 0.4961 1.0998
C 0.2167 0.1574 1.1015
C 1.4772 -0.1835 1.0296
C 2.4899 0.6754 0.3468
Cl 3.0005 -0.0946 -1.1916
H -0.3397 -0.2171 -1.7083
H -0.7621 -1.7422 -0.8583
H -1.8210 -1.1131 -2.1509
H -1.5201 1.0717 1.8815
H 1.8076 -1.1273 1.4455
H 3.3896 0.7882 0.9433
H 2.0833 1.6490 0.0971

16
CS(=O)(=O)C=C=CCCl conformer 4, 5.98 kJ/mol
C 1.4216 -1.5286 -1.1720
S -0.0366 -1.9875 -0.2905
O -0.6347 -3.1100 -0.9478
O 0.2945 -2.0476 1.0997
C -1.1371 -0.6201 -0.5594
C -0.7857 0.5905 -0.2237
C -0.3815 1.7764 0.1466
C -0.6013 2.2963 1.5304
Cl 0.9690 2.6982 2.2853
H 2.1197 -2.3507 -1.0322
H 1.8200 -0.6144 -0.7410
H 1.1773 -1.4058 -2.2228
H -2.0915 -0.8880 -0.9911
H 0.1329 2.4178 -0.5587
H -1.1790 3.2158 1.5192
H -1.0875 1.5576 2.1580

CS(=O)(=O)C=C=CCO

{"conformer": "1", "shape": "C1-S2-C5-C6 -100°; C6-C7-C8-O9 96°; C7-C8-O9-H17 -56°; hydrogen bond O9-H···O4 2.25 Å", "relative_energy_kj_per_mol": 0.00}
{"conformer": "2", "shape": "C1-S2-C5-C6 -126°; C6-C7-C8-O9 -20°; C7-C8-O9-H17 -51°", "relative_energy_kj_per_mol": 5.60}
{"conformer": "3", "shape": "C1-S2-C5-C6 -91°; C6-C7-C8-O9 -2°; C7-C8-O9-H17 63°", "relative_energy_kj_per_mol": 7.91}
{"conformer": "4", "shape": "C1-S2-C5-C6 -51°; C6-C7-C8-O9 -4°; C7-C8-O9-H17 62°", "relative_energy_kj_per_mol": 10.62}
{"conformer": "5", "shape": "C1-S2-C5-C6 -3°; C6-C7-C8-O9 118°; C7-C8-O9-H17 173°", "relative_energy_kj_per_mol": 13.17}

17
CS(=O)(=O)C=C=CCO conformer 1, 0.00 kJ/mol
C -1.7746 -0.0350 2.1466
S -1.2882 -0.8247 0.6459
O -1.8696 -2.1324 0.6191
O -1.5272 0.0997 -0.4269
C 0.4587 -1.0428 0.7994
C 1.2078 -0.1734 0.1744
C 1.7159 0.7370 -0.6094
C 1.6160 0.5657 -2.1076
O 0.4898 1.2778 -2.5750
H -1.2861 0.9328 2.2085
H -1.5049 -0.6738 2.9828
H -2.8547 0.0809 2.0902
H 0.7917 -1.9328 1.3128
H 2.0673 1.6795 -0.2106
H 1.5528 -0.4964 -2.3516
H 2.4833 0.9898 -2.6071
H -0.2781 0.9481 -2.0916

17
CS(=O)(=O)C=C=CCO conformer 2, 5.60 kJ/mol
C -2.1017 -0.4932 1.5276
S -1.6458 0.6336 0.2475
O -2.8447 1.1937 -0.2979
O -0.6157 1.4924 0.7616
C -0.9059 -0.4501 -0.9353
C 0.2979 -0.1542 -1.3403
C 1.5142 0.2774 -1.5327
C 2.6074 -0.0127 -0.5317
O 2.0955 -0.3578 0.7335
H -2.5730 0.1095 2.3009
H -2.8100 -1.2141 1.1289
H -1.2074 -0.9794 1.9067
H -1.4808 -1.3135 -1.2394
H 1.7335 0.9171 -2.3784
H 3.2477 0.8723 -0.4758
H 3.2258 -0.8471 -0.8593
H 1.4632 0.3262 0.9842

17
CS(=O)(=O)C=C=CCO conformer 3, 7.91 kJ/mol
C 1.1643 -1.1369 -1.7834
S 0.8943 -1.9021 -0.2148
O 0.7165 -3.3081 -0.4228
O 1.8911 -1.4134 0.6867
C -0.6799 -1.2505 0.2644
C -0.7244 -0.1576 0.9763
C -0.6804 0.9604 1.6465
C -0.6667 2.3081 0.9747
O -0.6697 2.2347 -0.4325
H 1.2001 -0.0601 -1.6414
H 0.3641 -1.4237 -2.4600
H 2.1189 -1.5154 -2.1425
H -1.5428 -1.8121 -0.0658
H -0.6440 0.9322 2.7291
H 0.2500 2.8278 1.2500
H -1.5055 2.9041 1.3457
H -1.4857 1.8127 -0.7103

17
CS(=O)(=O)C=C=CCO conformer 4, 10.62 kJ/mol
C 1.2266 -0.9772 1.3848
S -0.3945 -1.6724 1.4325
O -0.2863 -3.0958 1.3108
O -1.0886 -1.0915 2.5412
C -1.1328 -1.1091 -0.0795
C -1.1101 0.1552 -0.4012
C -1.0019 1.4264 -0.6794
C 0.1648 2.0026 -1.4389
O 1.1638 1.0569 -1.7378
H 1.7076 -1.3031 2.3044
H 1.7526 -1.3566 0.5144
H 1.1485 0.1054 1.3540
H -1.5873 -1.8921 -0.6712
H -1.7823 2.1082 -0.3614
H 0.6426 2.7667 -0.8270
H -0.2053 2.4954 -2.3429
H 0.7827 0.3810 -2.3029

CS(=O)(=O)C=C=CS(C)(=O)=O

{"conformer": "1", "shape": "C1-S2-C5-C6 105°; C6-C7-S8-C9 104°", "relative_energy_kj_per_mol": 0.00}
{"conformer": "2", "shape": "C1-S2-C5-C6 -90°; C6-C7-S8-C9 106°", "relative_energy_kj_per_mol": 4.08}

19
CS(=O)(=O)C=C=CS(C)(=O)=O conformer 1, 0.00 kJ/mol
C 1.7790 1.5854 1.1484
S 0.7653 0.4498 2.0396
O 0.8647 0.7345 3.4366
O 1.0240 -0.8666 1.5375
C -0.8456 0.9375 1.4830
C -1.4287 0.1497 0.6273
C -1.8134 -0.6594 -0.3163
S -1.0762 -0.4229 -1.9115
C 0.0591 -1.7724 -1.9496
O -2.0806 -0.6293 -2.9071
O -0.3203 0.7930 -1.8707
H 1.5856 1.4614 0.0854
H 2.8059 1.3251 1.3963
H 1.5537 2.5950 1.4803
H -1.2272 1.8912 1.8172
H -2.4749 -1.5035 -0.1865
H -0.4987 -2.7041 -1.9188
H 0.7313 -1.6806 -1.0997
H 0.5970 -1.6838 -2.8912

19
CS(=O)(=O)C=C=CS(C)(=O)=O conformer 2, 4.08 kJ/mol
C 2.5267 -1.1900 -0.4266
S 1.2474 -1.9291 -1.3884
O 1.7837 -2.3251 -2.6539
O 0.5411 -2.8560 -0.5626
C 0.1801 -0.5414 -1.7044
C -0.7731 -0.2897 -0.8552
C -1.6268 -0.0592 0.1022
S -1.0591 0.8561 1.5082
C -1.8040 2.4406 1.2955
O 0.3597 1.0094 1.3887
O -1.6380 0.2419 2.6613
H 3.2119 -1.9974 -0.1765
H 3.0288 -0.4374 -1.0280
H 2.0844 -0.7553 0.4663
H 0.3912 0.0481 -2.5850
H -2.6320 -0.4540 0.1419
H -1.5307 3.0177 2.1765
H -1.4088 2.9010 0.3951
H -2.8825 2.3197 1.2448

CS(=O)(=O)C=C=Cc1ccc(N)cc1

{"conformer": "1", "shape": "C1-S2-C5-C6 -2°; C6-C7-C8-C9 179°; C10-C11-N12-H22 -158°", "relative_energy_kj_per_mol": 0.00}
{"conformer": "2", "shape": "C1-S2-C5-C6 101°; C6-C7-C8-C9 -3°; C10-C11-N12-H22 26°", "relative_energy_kj_per_mol": 1.38}
{"conformer": "3", "shape": "C1-S2-C5-C6 32°; C6-C7-C8-C9 169°; C10-C11-N12-H22 25°", "relative_energy_kj_per_mol": 1.59}
{"conformer": "4", "shape": "C1-S2-C5-C6 44°; C6-C7-C8-C9 176°; C10-C11-N12-H22 25°", "relative_energy_kj_per_mol": 2.04}

CS(=O)(=O)C=C=Cc1ccc([N+](=O)[O-])cc1

{"conformer": "1", "shape": "C1-S2-C5-C6 -107°; C6-C7-C8-C9 -167°; C10-C11-N12-O13 179°", "relative_energy_kj_per_mol": 0.00}
{"conformer": "2", "shape": "C1-S2-C5-C6 -106°; C6-C7-C8-C9 4°; C10-C11-N12-O13 179°", "relative_energy_kj_per_mol": 1.95}
{"conformer": "3", "shape": "C1-S2-C5-C6 -1°; C6-C7-C8-C9 -178°; C10-C11-N12-O13 2°", "relative_energy_kj_per_mol": 2.59}